## Reaction thermochemistry, calculated (gas phase, 298.15 K, machine-learned potential, ±0.7 kcal/mol)

| reaction | ΔH (kcal/mol) | Gibbs energy of reaction (kcal/mol) | log10 K |
| --- | --- | --- | --- |
| CCN1CCC(OC(C)=O)CC1Cl + hydrogen chloride (Cl) -> CCN1CCC(OC(C)=O)CC1 + chlorine (ClCl) | 36.3 | 35.5 | -26.0 |
| CC(=O)OC1CCN(CCCl)CC1 + hydrogen chloride (Cl) -> CCN1CCC(OC(C)=O)CC1 + chlorine (ClCl) | 27.4 | 26.6 | -19.5 |
| ethane (CC) + CC(=O)OC1CCN(C)CC1 -> CCN1CCC(OC(C)=O)CC1 + methane (C) | -3.4 | -2.6 | 1.9 |
| acetic acid (CC(=O)O) + CCN1CCC(O)CC1 -> CCN1CCC(OC(C)=O)CC1 + water (O) | -4.4 | -2.9 | 2.2 |